Electron affinities of radicals (calculated, gas phase, 298.15 K, ±1.8 kJ/mol)

radical: anion; electron affinity (kJ/mol)
C=C(C)CB[S]: C=C(C)CB[S-]; 252.2
C#CCB[CH]C(C)=O: C#CCB[CH-]C(C)=O; 292.5